Bond lengths and angles of C=CC[SiH2]Cc1ccccc1 (computed, gas phase, atoms numbered as in the SMILES, hydrogens last)

bond	length (Å)
C1=C2	1.334
C2-C3	1.495
C3-Si4	1.878
Si4-C5	1.879
C5-C6	1.502
C6:C7	1.397
C7:C8	1.390
C8:C9	1.391
C9:C10	1.390
C10:C11	1.391
C11:C6	1.396
C1-H12	1.080
C1-H13	1.082
C2-H14	1.086
C3-H15	1.092
C3-H16	1.093
Si4-H17	1.479
Si4-H18	1.481
C5-H19	1.091
C5-H20	1.092
C7-H21	1.083
C8-H22	1.081
C9-H23	1.081
C10-H24	1.081
C11-H25	1.082

angle	value (degrees)
C1-C2-C3	125.0
C2-C3-Si4	111.9
C3-Si4-C5	111.1
Si4-C5-C6	111.4
C5-C6-C7	120.7
C5-C6-C11	120.9
C7-C6-C11	118.3
C6-C7-C8	120.9
C7-C8-C9	120.2
C8-C9-C10	119.4
C9-C10-C11	120.2
C10-C11-C6	120.9